Enthalpies of isomers of C5H5F3O3, calculated (isolated molecules, 298.15 K, ±0.9 kJ/mol)

{"isomer": "O=C/C=C/[C@@H](O)OC(F)(F)F", "delta_h_relative_to_the_lowest_isomer_listed_kj_per_mol": 0}
{"isomer": "O=C/C=C\\[C@@H](O)OC(F)(F)F", "delta_h_relative_to_the_lowest_isomer_listed_kj_per_mol": 12}